Effects of one substituent, calculated (gas phase, 298.15 K, machine-learned potential, ±0.5 kcal/mol):

Bond dissociation enthalpy:

substituent	molecule	product	bond dissociation enthalpy (kcal/mol)
fluoro	C#CCC(=O)NCF	C#CC[C]=O + [NH]CF	98.3
nitro	C#CCC(=O)NC[N+](=O)[O-]	C#CC[C]=O + [NH]C[N+](=O)[O-]	98.5
chloro	C#CCC(=O)NCCl	C#CC[C]=O + [NH]CCl	98.8
carbamoyl	C#CCC(=O)NCC(N)=O	C#CC[C]=O + [NH]CC(N)=O	99.2
bromo	C#CCC(=O)NCBr	C#CC[C]=O + [NH]CBr	99.2
cyano	C#CCC(=O)NCC#N	C#CC[C]=O + N#CC[NH]	99.4
mercapto	C#CCC(=O)NCS	C#CC[C]=O + [NH]CS	99.5
ethynyl	C#CCNC(=O)CC#C	C#CC[NH] + C#CC[C]=O	99.6
H	C#CCC(=O)NC	C#CC[C]=O + C[NH]	99.7
methyl	C#CCC(=O)NCC	C#CC[C]=O + CC[NH]	99.8
methylthio	C#CCC(=O)NCSC	C#CC[C]=O + CSC[NH]	99.8
carboxy	C#CCC(=O)NCC(=O)O	C#CC[C]=O + [NH]CC(=O)O	99.9
ethyl	C#CCC(=O)NCCC	C#CC[C]=O + CCC[NH]	99.9
vinyl	C#CCC(=O)NCC=C	C#CC[C]=O + C=CC[NH]	100.0
cyclopropyl	C#CCC(=O)NCC1CC1	C#CC[C]=O + [NH]CC1CC1	100.0
methoxycarbonyl	C#CCC(=O)NCC(=O)OC	C#CC[C]=O + COC(=O)C[NH]	100.0
amino	C#CCC(=O)NCN	C#CC[C]=O + [NH]CN	100.0
hydroxymethyl	C#CCC(=O)NCCO	C#CC[C]=O + [NH]CCO	100.0
tert-butyl	C#CCC(=O)NCC(C)(C)C	C#CC[C]=O + CC(C)(C)C[NH]	100.1
isopropyl	C#CCC(=O)NCC(C)C	C#CC[C]=O + CC(C)C[NH]	100.1
methoxy	C#CCC(=O)NCOC	C#CC[C]=O + COC[NH]	100.1
aminomethyl	C#CCC(=O)NCCN	C#CC[C]=O + [NH]CCN	100.2
phenyl	C#CCC(=O)NCc1ccccc1	C#CC[C]=O + [NH]Cc1ccccc1	100.3
trifluoromethyl	C#CCC(=O)NCC(F)(F)F	C#CC[C]=O + [NH]CC(F)(F)F	100.3
dimethylamino	C#CCC(=O)NCN(C)C	C#CC[C]=O + CN(C)C[NH]	100.4
formyl	C#CCC(=O)NCC=O	C#CC[C]=O + [NH]CC=O	100.4
hydroxy	C#CCC(=O)NCO	C#CC[C]=O + [NH]CO	100.6
acetyl	C#CCC(=O)NCC(C)=O	C#CC[C]=O + CC(=O)C[NH]	100.6
methylsulfonyl	C#CCC(=O)NCS(C)(=O)=O	C#CC[C]=O + CS(=O)(=O)C[NH]	100.7
benzyl	C#CCC(=O)NCCc1ccccc1	C#CC[C]=O + [NH]CCc1ccccc1	101.1
acetoxy	C#CCC(=O)NCOC(C)=O	C#CC[C]=O + CC(=O)OC[NH]	101.5
acetamido	C#CCC(=O)NCNC(C)=O	C#CC[C]=O + CC(=O)NC[NH]	101.9
2-hydroxyethyl	C#CCC(=O)NCCCO	C#CC[C]=O + [NH]CCCO	102.4

Hydrogenation of the C#C bond to C=C with [H][H]:

substituent	molecule	product	reaction enthalpy (kcal/mol)
cyano	N#CCC#COc1ccccc1	N#CCC=COc1ccccc1	-53.3
methylsulfonyl	CS(=O)(=O)CC#COc1ccccc1	CS(=O)(=O)CC=COc1ccccc1	-52.3
acetoxy	CC(=O)OCC#COc1ccccc1	CC(=O)OCC=COc1ccccc1	-52.1
difluoromethyl	FC(F)CC#COc1ccccc1	FC(F)CC=COc1ccccc1	-51.2
fluoromethyl	FCCC#COc1ccccc1	FCCC=COc1ccccc1	-50.8
H	CC#COc1ccccc1	CC=COc1ccccc1	-50.2

Proton affinity:

substituent	molecule	product	proton affinity (kcal/mol)
cyano	C#CC1CCN(C#N)C1	C#CC1CC[NH+](C#N)C1	194.4
nitro	C#CC1CCN([N+](=O)[O-])C1	C#CC1CC[NH+]([N+](=O)[O-])C1	196.7
fluoro	C#CC1CCN(F)C1	C#CC1CC[NH+](F)C1	206.7
trifluoromethyl	C#CC1CCN(C(F)(F)F)C1	C#CC1CC[NH+](C(F)(F)F)C1	206.7
ethynyl	C#CC1CCN(C#C)C1	C#CC1CC[NH+](C#C)C1	211.7
chloro	C#CC1CCN(Cl)C1	C#CC1CC[NH+](Cl)C1	212.4
bromo	C#CC1CCN(Br)C1	C#CC1CC[NH+](Br)C1	215.3
mercapto	C#CC1CCN(S)C1	C#CC1CC[NH+](S)C1	216.1
hydroxy	C#CC1CCN(O)C1	C#CC1CC[NH+](O)C1	218.2
methoxy	C#CC1CCN(OC)C1	C#CC1CC[NH+](OC)C1	220.9
methylthio	C#CC1CCN(SC)C1	C#CC1CC[NH+](SC)C1	222.0
vinyl	C#CC1CCN(C=C)C1	C#CC1CC[NH+](C=C)C1	222.2
acetoxy	C#CC1CCN(OC(C)=O)C1	C#CC1CC[NH+](OC(C)=O)C1	223.0
amino	C#CC1CCN(N)C1	C#CC1CC[NH+](N)C1	224.7
acetamido	C#CC1CCN(NC(C)=O)C1	C#CC1CC[NH+](NC(C)=O)C1	224.8
phenyl	C#CC1CCN(c2ccccc2)C1	C#CC1CC[NH+](c2ccccc2)C1	225.7
H	C#CC1CCNC1	C#CC1CC[NH2+]C1	226.0
hydroxymethyl	C#CC1CCN(CO)C1	C#CC1CC[NH+](CO)C1	227.2
methyl	C#CC1CCN(C)C1	C#CC1CC[NH+](C)C1	229.8
cyclopropyl	C#CC1CCN(C2CC2)C1	C#CC1CC[NH+](C2CC2)C1	230.0
dimethylamino	C#CC1CCN(N(C)C)C1	C#CC1CC[NH+](N(C)C)C1	230.5
ethyl	C#CC1CCN(CC)C1	C#CC1CC[NH+](CC)C1	231.0
aminomethyl	C#CC1CCN(CN)C1	C#CC1CC[NH+](CN)C1	233.2
benzyl	C#CC1CCN(Cc2ccccc2)C1	C#CC1CC[NH+](Cc2ccccc2)C1	233.4
isopropyl	C#CC1CCN(C(C)C)C1	C#CC1CC[NH+](C(C)C)C1	234.3
tert-butyl	C#CC1CCN(C(C)(C)C)C1	C#CC1CC[NH+](C(C)(C)C)C1	236.6